# Computed geometry and vibrations of C=CC(C)(C)CN(C)C, C8H17N (gas phase, Å, at the energy minimum)

26
C8H17N
H -1.4783 -0.1851 -0.6959
H 1.5070 0.8171 1.3497
H 0.1936 0.5901 2.5154
H -1.5907 -1.1050 2.0869
H 0.2734 3.3670 -1.0523
C 1.0114 -1.3532 -0.1744
H 1.7363 -0.6892 -0.6336
H 0.6521 1.7157 -2.7291
H 1.4786 -0.6185 2.3857
C -0.9073 -1.6447 1.4299
H -0.3624 -2.3693 2.0349
H -0.3027 2.8962 0.5476
N 0.0045 1.3170 -0.7848
H 1.8029 -3.0454 -1.1367
H 0.2597 0.0234 -2.4072
H -1.5040 -2.1898 0.6977
C 0.8597 0.0771 1.8189
C 1.0577 -2.6551 -0.4581
C 0.0476 -0.6684 0.7569
H -1.4164 0.8896 0.6940
H 0.3677 -3.3660 -0.0256
H -1.4232 2.9003 -0.8304
C -0.0388 1.0511 -2.2115
C -0.3892 2.6875 -0.5171
H -1.0453 1.2031 -2.6318
C -0.7941 0.3546 -0.0292

Harmonic vibrations (cm^-1): 38, 81, 110, 177, 251, 257, 267, 278, 286, 296, 331, 343, 386, 413, 448, 474, 564, 698, 742, 871, 901, 933, 940, 955, 986, 1022, 1049, 1069, 1074, 1078, 1123, 1162, 1188, 1243, 1248, 1295, 1311, 1322, 1359, 1387, 1399, 1413, 1443, 1457, 1468, 1490, 1495, 1497, 1501, 1505, 1508, 1512, 1518, 1523, 1686, 2938, 2942, 2983, 3025, 3030, 3046, 3072, 3076, 3100, 3104, 3110, 3119, 3120, 3128, 3144, 3155, 3236
Zero-point energy: 6.491 eV
Entropy at 298.15 K (vibrations below 60 cm^-1 counted as 60): 426.1 J/(mol K)
Rotational constants (GHz): 2.305, 1.121, 0.928